Bonds broken and formed (calculated, gas phase, 298.15 K, bond dissociation enthalpies in kJ/mol, ±2 kJ/mol):

C=CC(CC#N)SC#N + Cl (hydrogen chloride) → C=CC(Cl)(CC#N)SC#N + [H][H] (hydrogen)
Broken: C-H in C=CC(CC#N)SC#N 355, Cl-H in Cl (hydrogen chloride) 431
Formed: C-Cl in C=CC(Cl)(CC#N)SC#N 272, H-H in [H][H] (hydrogen) 435
ΔH = 786 - 707 = 79 kJ/mol

C=CC(O)SC#N + C (methane) → CSC#N + C=CCO (allyl alcohol)
Broken: S-C in C=CC(O)SC#N 221, C-H in C (methane) 438
Formed: S-C in CSC#N 296, C-H in C=CCO (allyl alcohol) 333
ΔH = 659 - 629 = 30 kJ/mol

C=CC(SC#N)C(=O)O + S (hydrogen sulfide) → O=C(O)S + C=CCSC#N
Broken: C-C in C=CC(SC#N)C(=O)O 305, S-H in S (hydrogen sulfide) 380
Formed: C-S in O=C(O)S 327, C-H in C=CCSC#N 356
ΔH = 685 - 683 = 2 kJ/mol